## Isomers (computed, isolated molecules, 298.15 K)

### C7H7N3O2S (±1 kJ/mol)

| isomer | relative enthalpy (kJ/mol) |
| --- | --- |
| NC(=O)/C=C/O/N=C/c1ccsn1 | 0.0 |
| NC(=O)/C=C\O/N=C/c1ccsn1 | 4.3 |

### C12H24F3NO2Si (±1.2 kJ/mol)

| isomer | relative enthalpy (kJ/mol) |
| --- | --- |
| C[Si](C)(C)C(F)(F)[C@]1(O)CCCN(CCO)[C@H](F)C1 | 0.0 |
| C[Si](C)(C)C(F)(F)[C@]1(O)CCCN(CCO)[C@@H](F)C1 | 8.0 |

### C17H24O2S (±4 kJ/mol)

| isomer | relative enthalpy (kJ/mol) |
| --- | --- |
| O=S(=O)(c1ccccc1)[C@H]1CC[C@@H]2CCCCC[C@H]2C1 | 0.0 |
| COc1cc(C(=O)[C@H]2CCCSC2)cc(C(C)(C)C)c1 | 6.5 |
| C(#C[C@H]1CS[C@H]2OC[C@@H]3CCCCO[C@@H]3[C@H]2C1)C1CC1 | 300.2 |

### C12H10N2O2 (±1.1 kJ/mol)

| isomer | relative enthalpy (kJ/mol) |
| --- | --- |
| C[C@H]1C(=O)NC(=O)[C@@H]1c1ccc(C#N)cc1 | 0.0 |
| C[C@H]1C(=O)NC(=O)[C@H]1c1ccc(C#N)cc1 | 5.4 |

### C12H15NOS (±1 kJ/mol)

| isomer | relative enthalpy (kJ/mol) |
| --- | --- |
| C=C[C@H](N/C=C\c1ccccc1)[S@](C)=O | 0.0 |
| C=C[C@H](N/C=C/c1ccccc1)[S@](C)=O | 2.1 |
| C=C[C@H](N/C=C/c1ccccc1)[S@@](C)=O | 5.0 |
| C=C[C@H](N/C=C\c1ccccc1)[S@@](C)=O | 5.2 |

### C4H5ClN2S (±1.5 kJ/mol)

| isomer | relative enthalpy (kJ/mol) |
| --- | --- |
| SCc1nc(Cl)c[nH]1 | 0.0 |
| CSc1nc(Cl)c[nH]1 | 13.7 |
| CNc1nscc1Cl | 23.8 |
| NNc1csc(Cl)c1 | 131.6 |
| CC#CNC(=S)NCl | 273.3 |

### C10H18N2O2 (±1 kJ/mol)

| isomer | relative enthalpy (kJ/mol) |
| --- | --- |
| CC(=O)N[C@H]1C[C@H]2NCC[C@H]2C[C@@H]1O | 0.0 |
| CC(=O)N[C@H]1C[C@H]2NCC[C@@H]2C[C@@H]1O | 0.1 |
| CC(=O)N[C@H]1C[C@H]2NCC[C@H]2C[C@H]1O | 5.1 |
| CC(=O)N[C@H]1C[C@H]2NCC[C@@H]2C[C@H]1O | 5.2 |

### C14H21F2N3O5 (±1.4 kJ/mol)

| isomer | relative enthalpy (kJ/mol) |
| --- | --- |
| NC(=O)N(C(=O)N[C@H]1CC[C@@H]1O)[C@@H]1CC[C@](C(=O)O)(C(F)F)CC1 | 0.0 |
| NC(=O)N(C(=O)N[C@H]1CC[C@@H]1O)[C@@H]1CC[C@@](C(=O)O)(C(F)F)CC1 | 6.7 |
| NC(=O)N(C(=O)N[C@H]1CC[C@H]1O)[C@@H]1CC[C@](C(=O)O)(C(F)F)CC1 | 13.2 |